Bonds broken and formed (computed, gas phase, 298.15 K, bond dissociation enthalpies in kJ/mol, machine-learned potential, ±2 kJ/mol)

O=C(O)Cc1cnco1 + hydrogen fluoride, F -> FCc1cnco1 + formic acid, O=CO; broken C-C in O=C(O)Cc1cnco1 320.9, F-H in hydrogen fluoride, F 570.3; formed C-F in FCc1cnco1 395.1, C-H in formic acid, O=CO 411.6; ΔH 891.2 - 806.7 = 84.5 kJ/mol

C#CC=CC(=O)COC(F)(F)F + chlorine, ClCl -> O=C(C=CCl)COC(F)(F)F + chloroacetylene, C#CCl; broken C-C in C#CC=CC(=O)COC(F)(F)F 579.5, Cl-Cl in chlorine, ClCl 242.0; formed C-Cl in O=C(C=CCl)COC(F)(F)F 397.5, C-Cl in chloroacetylene, C#CCl 458.6; ΔH 821.5 - 856.1 = -34.6 kJ/mol